Enthalpies of isomers, calculated (isolated molecules, 298.15 K)

C11H11NO (±1 kJ/mol)

isomer                          enthalpy above the lowest of these (kJ/mol)
N#C[C@@H]1CO[C@@H](c2ccccc2)C1  0.0
N#C[C@@H]1CO[C@H](c2ccccc2)C1   1.0

C9H13F3O2 (±3 kJ/mol)

isomer                                  enthalpy above the lowest of these (kJ/mol)
CC(C)(C)[C@@H]1C[C@@H](C(F)(F)F)OC1=O   0.0
FC(F)(F)[C@@H]1OCC[C@@H]2CCC[C@@H]2O1   105.5
C=C[C@@H](OC/C=C/CCO)C(F)(F)F           237.2
FC(F)(F)O[C@H]1CC[C@@H]([C@@H]2CO2)CC1  143.9

C8H14O (±0.8 kJ/mol)

isomer             enthalpy above the lowest of these (kJ/mol)
C=C(/C=C/CO)C(C)C  0.0
C=C(/C=C\CO)C(C)C  11.4

C6H7F3N2O3 (±1 kJ/mol)

isomer                                enthalpy above the lowest of these (kJ/mol)
NC[C@@H]1C(=O)NC(=O)[C@H]1OC(F)(F)F   0.0
NC[C@@H]1C(=O)NC(=O)[C@@H]1OC(F)(F)F  5.6